Conformers, computed (isolated molecules, atoms numbered as in the SMILES, hydrogens last, machine-learned potential, ±0.4 kJ/mol)

**C#C/C=N\C(=O)CCO**

| conformer | shape | ΔE (kJ/mol) |
| --- | --- | --- |
| 1 | C3-N4-C5-O6 89°; N4-C5-C7-C8 -174°; C5-C7-C8-O9 -62°; C7-C8-O9-H16 66°; hydrogen bond O9-H···O6 2.18 Å | 0.0 |
| 2 | C3-N4-C5-O6 -88°; N4-C5-C7-C8 -178°; C5-C7-C8-O9 -64°; C7-C8-O9-H16 66°; hydrogen bond O9-H···O6 2.17 Å | 1.2 |
| 3 | C3-N4-C5-O6 -78°; N4-C5-C7-C8 21°; C5-C7-C8-O9 58°; C7-C8-O9-H16 -69° | 11.3 |
| 4 | C3-N4-C5-O6 -89°; N4-C5-C7-C8 176°; C5-C7-C8-O9 180°; C7-C8-O9-H16 180° | 12.0 |
| 5 | C3-N4-C5-O6 88°; N4-C5-C7-C8 -178°; C5-C7-C8-O9 177°; C7-C8-O9-H16 69° | 14.9 |

**CC(=O)CC(C)(C)C1CC1**

| conformer | shape | ΔE (kJ/mol) |
| --- | --- | --- |
| 1 | C1-C2-C4-C5 -104°; C2-C4-C5-C6 176°; C4-C5-C8-C9 -87° | 0.0 |
| 2 | C1-C2-C4-C5 105°; C2-C4-C5-C6 -174°; C4-C5-C8-C9 -148° | 1.7 |
| 3 | C1-C2-C4-C5 169°; C2-C4-C5-C6 65°; C4-C5-C8-C9 -71° | 2.4 |
| 4 | C1-C2-C4-C5 173°; C2-C4-C5-C6 -58°; C4-C5-C8-C9 156° | 3.0 |
| 5 | C1-C2-C4-C5 -106°; C2-C4-C5-C6 55°; C4-C5-C8-C9 -157° | 3.6 |

**C=CCS(=O)(=O)c1ccnnn1**

| conformer | shape | ΔE (kJ/mol) |
| --- | --- | --- |
| 1 | C1-C2-C3-S4 -110°; C2-C3-S4-O5 178°; C3-S4-C7-C8 -136° | 0.0 |
| 2 | C1-C2-C3-S4 -88°; C2-C3-S4-O5 -168°; C3-S4-C7-C8 145° | 5.8 |
| 3 | C1-C2-C3-S4 -110°; C2-C3-S4-O5 -59°; C3-S4-C7-C8 -141° | 8.1 |

**CNc1nccc(S[C@H](/C=C\C(=O)Nc2nnno2)C(C)(F)F)n1**

| conformer | shape | ΔE (kJ/mol) |
| --- | --- | --- |
| 1 | C1-N2-C3-N4 5°; C6-C7-S8-C9 163°; C7-S8-C9-C10 -75°; S8-C9-C10-C11 133°; C10-C11-C12-O13 135°; hydrogen bond N2-H···N16 2.00 Å; hydrogen bond N14-H···N24 1.93 Å | 0.0 |
| 2 | C1-N2-C3-N4 -5°; C6-C7-S8-C9 172°; C7-S8-C9-C10 -87°; S8-C9-C10-C11 120°; C10-C11-C12-O13 -132°; hydrogen bond N2-H···N16 2.18 Å | 6.3 |
| 3 | C1-N2-C3-N4 -150°; C6-C7-S8-C9 -152°; C7-S8-C9-C10 -83°; S8-C9-C10-C11 135°; C10-C11-C12-O13 136°; hydrogen bond N14-H···N24 1.93 Å | 36.2 |
| 4 | C1-N2-C3-N4 -20°; C6-C7-S8-C9 -80°; C7-S8-C9-C10 -76°; S8-C9-C10-C11 103°; C10-C11-C12-O13 37° | 37.8 |
| 5 | C1-N2-C3-N4 3°; C6-C7-S8-C9 -15°; C7-S8-C9-C10 -139°; S8-C9-C10-C11 127°; C10-C11-C12-O13 16° | 41.3 |

**CP(C)C[C@](N)(O)c1ccc(F)cc1**

| conformer | shape | ΔE (kJ/mol) |
| --- | --- | --- |
| 1 | C1-P2-C4-C5 -165°; P2-C4-C5-N6 177°; C4-C5-N6-H23 179°; C4-C5-O7-H25 -42°; C4-C5-C8-C9 -69° | 0.0 |
| 2 | C1-P2-C4-C5 -101°; P2-C4-C5-N6 61°; C4-C5-N6-H23 179°; C4-C5-O7-H25 52°; C4-C5-C8-C9 -77° | 4.2 |
| 3 | C1-P2-C4-C5 -95°; P2-C4-C5-N6 -67°; C4-C5-N6-H23 47°; C4-C5-O7-H25 75°; C4-C5-C8-C9 -97° | 5.2 |
| 4 | C1-P2-C4-C5 -92°; P2-C4-C5-N6 176°; C4-C5-N6-H23 177°; C4-C5-O7-H25 -178°; C4-C5-C8-C9 -80° | 8.1 |
| 5 | C1-P2-C4-C5 -94°; P2-C4-C5-N6 -63°; C4-C5-N6-H23 54°; C4-C5-O7-H25 176°; C4-C5-C8-C9 70° | 8.3 |

**O=Cc1ccc(Cl)[nH]1**

| conformer | shape | ΔE (kJ/mol) |
| --- | --- | --- |
| 1 | O1-C2-C3-C4 -180° | 0.0 |
| 2 | O1-C2-C3-C4 0° | 16.4 |